**Computed heats of reaction (gas phase, 298.15 K, ±0.5 kcal/mol)**

reaction: heat of reaction (kcal/mol)
- C=CC[SiH3] + [H][H] = CCC[SiH3]: -29.1
- C=CC[SiH3] + BrBr = [SiH3]CC(Br)CBr: -28.7
- C=CC[SiH3] + O = CC(O)C[SiH3]: -11.7
- C=CC[SiH3] + ClCl = C=CC([SiH3])Cl + Cl: -26.8
- C=CC[SiH3] + Cl = CC(Cl)C[SiH3]: -16.5
- C=CC[SiH3] + C = C=CC + C[SiH3]: 0.6
- C=CC[SiH3] + C = C=C + CC[SiH3]: 6.3
- C=CC[SiH3] + Br = [SiH3]CCCBr: -16.0
- C=CC[Si](C)(C)C + Br = CC(Br)C[Si](C)(C)C: -18.2
- C=CC[Si](C)(C)C + Br = C[Si](C)(C)CCCBr: -15.8
- C=CC[Si](C)(C)C + ClCl = C=CC[Si](C)(C)CCl + Cl: -26.1
- C=CC[Si](C)(C)C + BrBr = C[Si](C)(C)CC(Br)CBr: -29.0
- C=CC[Si](C)(C)C + C = C=C + CC[Si](C)(C)C: 7.2
- C=CC[Si](C)(C)C + O = CC(O)C[Si](C)(C)C: -11.3
- C=CC[Si](C)(C)C + ClCl = C=CC(Cl)[Si](C)(C)C + Cl: -28.5
- C=CC[Si](C)(C)C + Cl = C[Si](C)(C)CCCCl: -13.6
- C=CCc1cccs1 + O[N+](=O)[O-] = C=CCc1cc([N+](=O)[O-])cs1 + O: -29.6
- C=CCc1cccs1 + ClCl = C=CC(Cl)c1cccs1 + Cl: -28.0
- C=CCc1cccs1 + ClCl = C=CCc1cc(Cl)cs1 + Cl: -27.9
- C=CCc1cccs1 + Br = BrCCCc1cccs1: -18.5
- C=CCc1cccs1 + ClCl = C=CCc1sccc1Cl + Cl: -28.7
- C=CCc1cccs1 + Cl = CC(Cl)Cc1cccs1: -18.4
- C=CCc1cccs1 + BrBr = BrCC(Br)Cc1cccs1: -30.4
- C=CCc1cccs1 + Br = CC(Br)Cc1cccs1: -20.2
- CC#CC=CC + [H][H] = CC=CC=CC: -40.0
- CC#CC=CC + BrBr = CC#CC(Br)C(C)Br: -24.1
- CC#CC=CC + O = CC#CC(O)CC: -5.1
- CC#CC=CC + [H][H] = CC#CCCC: -25.4
- CC#CC=CC + Br = CC#CCC(C)Br: -14.7
- CC#CC=CC + O = CC#CCC(C)O: -9.0
- CC#CC=CC + ClCl = CC=CC#CCCl + Cl: -23.6
- CC#CC=CC + Cl = CC#CCC(C)Cl: -12.9